Calculated electron affinities of radicals (gas phase, 298.15 K, ±2 kJ/mol):

radical	anion	electron affinity (kJ/mol)
[O]C(=O)n1ccc(F)c1	O=C([O-])n1ccc(F)c1	420